## Computed electron affinities of radicals (isolated molecules, 298.15 K, machine-learned potential, ±0.5 kcal/mol)

radical	anion	electron affinity (kcal/mol)
C[N]C1(CO)CCCN1	C[N-]C1(CO)CCCN1	31.7
CNC1(CO)CCC[N]1	CNC1(CO)CCC[N-]1	31.8
[O]OCCCl	[O-]OCCCl	38.6
CSC(C)[CH]C(C)=O	CSC(C)[CH-]C(C)=O	47.1
[CH2]C(=O)CC(C)SC	[CH2-]C(=O)CC(C)SC	48.0
CNC1(C[O])CCCN1	CNC1(C[O-])CCCN1	50.2